Enthalpies of homolysis (calculated, gas phase, 298.15 K, some bonds left out, ±0.5 kcal/mol)

NCC1CCCCO1:

bond	radicals formed	enthalpy of homolysis (kcal/mol)
C-C	[CH2]N + [CH]1CCCCO1	81.8
C-N	[NH2] (amino radical) + [CH2]C1CCCCO1	87.4
C-H	N[CH]C1CCCCO1 + [H] (hydrogen atom)	92.1
C-H	NC[C]1CCCCO1 + [H] (hydrogen atom)	95.6
C-H	NCC1CCC[CH]O1 + [H] (hydrogen atom)	96.2
C-H	NCC1C[CH]CCO1 + [H] (hydrogen atom)	99.0
C-H	NCC1CC[CH]CO1 + [H] (hydrogen atom)	100.3
N-H	[NH]CC1CCCCO1 + [H] (hydrogen atom)	100.4
C-H	NCC1[CH]CCCO1 + [H] (hydrogen atom)	100.5

O=C(O)C1CCCC(Br)O1:

bond	radicals formed	enthalpy of homolysis (kcal/mol)
C-Br	O=C(O)C1CCC[CH]O1 + [Br] (bromine atom)	70.4
C-C	O=[C]O + BrC1CCC[CH]O1	88.5
C-H	O=C(O)C1CCC[C](Br)O1 + [H] (hydrogen atom)	98.3
C-H	O=C(O)C1[CH]CCC(Br)O1 + [H] (hydrogen atom)	100.5
C-H	O=C(O)C1C[CH]CC(Br)O1 + [H] (hydrogen atom)	100.7
C-O	O=[C]C1CCCC(Br)O1 + [OH] (hydroxyl radical)	108.8
O-H	[O]C(=O)C1CCCC(Br)O1 + [H] (hydrogen atom)	110.7

O=C(O)C1CCCC(Cc2ccccc2)O1:

bond	radicals formed	enthalpy of homolysis (kcal/mol)
C-C	O=C(O)C1CCC[CH]O1 + [CH2]c1ccccc1 (benzyl radical)	78.2
C-C	O=[C]O + [CH]1CCCC(Cc2ccccc2)O1	89.3
C-H	O=C(O)C1CCCC([CH]c2ccccc2)O1 + [H] (hydrogen atom)	91.3
C-H	O=C(O)C1CCC[C](Cc2ccccc2)O1 + [H] (hydrogen atom)	96.2
C-H	O=C(O)C1C[CH]CC(Cc2ccccc2)O1 + [H] (hydrogen atom)	99.8
C-H	O=C(O)C1CC[CH]C(Cc2ccccc2)O1 + [H] (hydrogen atom)	100.7
C-H	O=C(O)C1[CH]CCC(Cc2ccccc2)O1 + [H] (hydrogen atom)	100.9
C-C	[CH2]C1CCCC(C(=O)O)O1 + [c]1ccccc1 (phenyl radical)	104.9
C-O	O=[C]C1CCCC(Cc2ccccc2)O1 + [OH] (hydroxyl radical)	110.0
O-H	[O]C(=O)C1CCCC(Cc2ccccc2)O1 + [H] (hydrogen atom)	111.2
C-H	O=C(O)C1CCCC(Cc2[c]cccc2)O1 + [H] (hydrogen atom)	112.7
C-H	O=C(O)C1CCCC(Cc2c[c]ccc2)O1 + [H] (hydrogen atom)	112.8
C-H	O=C(O)C1CCCC(Cc2cc[c]cc2)O1 + [H] (hydrogen atom)	113.1

O=C(O)C1CCCC(F)O1:

bond	radicals formed	enthalpy of homolysis (kcal/mol)
C-C	O=[C]O + FC1CCC[CH]O1	88.9
C-H	O=C(O)C1CCC[C](F)O1 + [H] (hydrogen atom)	99.6
C-H	O=C(O)C1C[CH]CC(F)O1 + [H] (hydrogen atom)	100.0
C-H	O=C(O)C1[CH]CCC(F)O1 + [H] (hydrogen atom)	100.7
C-H	O=C(O)C1CC[CH]C(F)O1 + [H] (hydrogen atom)	100.9
C-O	O=[C]C1CCCC(F)O1 + [OH] (hydroxyl radical)	109.2
O-H	[O]C(=O)C1CCCC(F)O1 + [H] (hydrogen atom)	110.9
C-F	O=C(O)C1CCC[CH]O1 + [F] (fluorine atom)	118.2

O=C(O)C1CCCC(O)O1:

bond	radicals formed	enthalpy of homolysis (kcal/mol)
C-C	O=[C]O + OC1CCC[CH]O1	88.9
C-H	O=C(O)C1CCC[C](O)O1 + [H] (hydrogen atom)	95.6
C-H	O=C(O)C1C[CH]CC(O)O1 + [H] (hydrogen atom)	100.0
C-O	O=C(O)C1CCC[CH]O1 + [OH] (hydroxyl radical)	100.3
C-H	O=C(O)C1[CH]CCC(O)O1 + [H] (hydrogen atom)	100.5
C-H	O=C(O)C1CC[CH]C(O)O1 + [H] (hydrogen atom)	101.4
O-H	[O]C1CCCC(C(=O)O)O1 + [H] (hydrogen atom)	106.4
C-O	O=[C]C1CCCC(O)O1 + [OH] (hydroxyl radical)	109.4
O-H	[O]C(=O)C1CCCC(O)O1 + [H] (hydrogen atom)	110.7

O=C(O)C1CCCC(S)O1:

bond	radicals formed	enthalpy of homolysis (kcal/mol)
C-S	O=C(O)C1CCC[CH]O1 + [SH] (sulfanyl radical)	73.1
S-H	O=C(O)C1CCCC([S])O1 + [H] (hydrogen atom)	87.7
C-C	O=[C]O + SC1CCC[CH]O1	88.8
C-H	O=C(O)C1CCC[C](S)O1 + [H] (hydrogen atom)	93.5
C-H	O=C(O)C1C[CH]CC(S)O1 + [H] (hydrogen atom)	99.4
C-H	O=C(O)C1[CH]CCC(S)O1 + [H] (hydrogen atom)	100.5
C-H	O=C(O)C1CC[CH]C(S)O1 + [H] (hydrogen atom)	101.1
C-O	O=[C]C1CCCC(S)O1 + [OH] (hydroxyl radical)	109.3
O-H	[O]C(=O)C1CCCC(S)O1 + [H] (hydrogen atom)	110.7

O=C(O)C1CCCC([N+](=O)[O-])O1:

bond	radicals formed	enthalpy of homolysis (kcal/mol)
C-N	O=C(O)C1CCC[CH]O1 + O=[N+][O-]	58.9
C-C	O=[C]O + O=[N+]([O-])C1CCC[CH]O1	87.9
C-H	O=C(O)C1C[CH]CC([N+](=O)[O-])O1 + [H] (hydrogen atom)	100.3
C-O	O=[C]C1CCCC([N+](=O)[O-])O1 + [OH] (hydroxyl radical)	108.6
O-H	[O]C(=O)C1CCCC([N+](=O)[O-])O1 + [H] (hydrogen atom)	110.5

O=C(O)C1CCCCO1:

bond	radicals formed	enthalpy of homolysis (kcal/mol)
C-C	O=[C]O + [CH]1CCCCO1	88.8
C-H	O=C(O)C1CCC[CH]O1 + [H] (hydrogen atom)	97.2
C-H	O=C(O)C1C[CH]CCO1 + [H] (hydrogen atom)	99.4
C-H	O=C(O)C1CC[CH]CO1 + [H] (hydrogen atom)	100.5
C-H	O=C(O)C1[CH]CCCO1 + [H] (hydrogen atom)	100.7
C-O	O=[C]C1CCCCO1 + [OH] (hydroxyl radical)	109.9
O-H	[O]C(=O)C1CCCCO1 + [H] (hydrogen atom)	111.2